Reaction enthalpies from bond strengths, calculated (isolated molecules, 298.15 K, bond dissociation enthalpies in kcal/mol, ±0.5 kcal/mol)

C#CC1CN(SC)CCO1 + ammonia (N) -> CSN + C#CC1CNCCO1: ΔH 7.6 kcal/mol
  broken: S-N in C#CC1CN(SC)CCO1 62.1, N-H in ammonia (N) 107.2
  formed: S-N in CSN 67.1, N-H in C#CC1CNCCO1 94.6